Calculated enthalpies of isomers (isolated molecules, 298.15 K)

C10H9F3OS (±0.2 kcal/mol)

isomer	relative enthalpy (kcal/mol)
C=C[C@H](S/C=C/C(F)(F)F)c1ccco1	0.0
C=C[C@H](S/C=C\C(F)(F)F)c1ccco1	1.6

C5H6ClN3 (±0.4 kcal/mol)

isomer	relative enthalpy (kcal/mol)
NCc1cnc(Cl)cn1	7.1
NCc1nccc(Cl)n1	0.0

C10H11NO (±0.5 kcal/mol)

isomer	relative enthalpy (kcal/mol)
C#Cc1cc(CN)ccc1CO	42.8
C=Cc1cc(C=O)ccc1CN	17.1
C=Cc1ccccc1NC(C)=O	0.0
CC#Cc1cc(C2CCC2)no1	84.1
CC(=O)c1cncc(C2CC2)c1	20.0
CC#Cc1cc(C2CCC2)on1	84.1

C5H10FNO3S (±0.5 kcal/mol)

isomer	relative enthalpy (kcal/mol)
CN(CS(C)(=O)=O)C(=O)CF	6.9
CN(CF)C(=O)CS(C)(=O)=O	0.0
CS(=O)(=O)N1CCO[C@H](F)C1	9.6

C12H15NO3Si (±0.3 kcal/mol)

isomer	relative enthalpy (kcal/mol)
C=C[C@H]([SiH3])OC/C=C/c1ccc([N+](=O)[O-])cc1	0.0
C=C[C@H]([SiH3])OC/C=C\c1ccc([N+](=O)[O-])cc1	1.7

C8H8O3 (±0.5 kcal/mol)

isomer	relative enthalpy (kcal/mol)
CC(=O)/C=C(\O)c1ccco1	0.0
O=C(/C=C\O)Cc1ccco1	7.9
C#CC/C(O)=C/C(=O)CC=O	37.1

C6H7F3O3 (±0.2 kcal/mol)

isomer	relative enthalpy (kcal/mol)
O=C[C@H](/C=C/OC(F)(F)F)CO	1.3
O=C[C@H](/C=C\OC(F)(F)F)CO	0.0

C9H16N2O2 (±0.2 kcal/mol)

isomer	relative enthalpy (kcal/mol)
O/N=C/[C@H]1[C@H]2CCCC[C@@H]2N[C@H]1O	3.2
O/N=C/[C@H]1[C@@H]2CCCC[C@H]2N[C@@H]1O	1.2
O/N=C/[C@H]1[C@H]2CCCC[C@H]2N[C@@H]1O	2.4
O/N=C/[C@H]1[C@@H]2CCCC[C@H]2N[C@H]1O	0.0